Reaction enthalpies from bond strengths (calculated, gas phase, 298.15 K, bond dissociation enthalpies in kcal/mol, ±0.6 kcal/mol)

CC(=O)OCNC(=O)NCCN + Cl (hydrogen chloride) → NCCNC(=O)NCOC(=O)CCl + [H][H] (hydrogen): ΔH 22.4 kcal/mol
  broken: C-H in CC(=O)OCNC(=O)NCCN 98.4, Cl-H in Cl (hydrogen chloride) 103.0
  formed: C-Cl in NCCNC(=O)NCOC(=O)CCl 74.9, H-H in [H][H] (hydrogen) 104.1

CC(=O)OCNC(=O)NCCc1ccccc1 + CCl (chloromethane) → C (methane) + CC(=O)OCNC(=O)NCCc1cccc(Cl)c1: ΔH -6.2 kcal/mol
  broken: H-C in CC(=O)OCNC(=O)NCCc1ccccc1 112.5, C-Cl in CCl (chloromethane) 83.6
  formed: H-C in C (methane) 104.7, C-Cl in CC(=O)OCNC(=O)NCCc1cccc(Cl)c1 97.6

CC(=O)OCNC(=O)NC[N+](=O)[O-] + N (ammonia) → CC(=O)OCNN + O=CNC[N+](=O)[O-]: ΔH 44.8 kcal/mol
  broken: N-C in CC(=O)OCNC(=O)NC[N+](=O)[O-] 102.0, N-H in N (ammonia) 107.2
  formed: N-N in CC(=O)OCNN 68.4, C-H in O=CNC[N+](=O)[O-] 96.0